## Conformers, calculated (isolated molecules, atoms numbered as in the SMILES, hydrogens last, ±0.4 kJ/mol)

### c1cc(S[C@@H]2C[C@@H]3CCCC[C@@H]32)c2ccncc2c1

conformer	shape	energy above the lowest (kJ/mol)
1	C2-C3-S4-C5 103°; C3-S4-C5-C6 -72°	0.00
2	C2-C3-S4-C5 -6°; C3-S4-C5-C6 179°	4.58
3	C2-C3-S4-C5 -108°; C3-S4-C5-C6 -177°	7.52
4	C2-C3-S4-C5 59°; C3-S4-C5-C6 174°	9.41

### c1cc(S[C@@H]2C[C@H]3CCCC[C@@H]32)c2ccncc2c1

conformer	shape	energy above the lowest (kJ/mol)
1	C2-C3-S4-C5 54°; C3-S4-C5-C6 166°; C6 on C7 equatorial; C5 on C12 equatorial	0.00
2	C2-C3-S4-C5 -110°; C3-S4-C5-C6 176°; C6 on C7 equatorial; C5 on C12 equatorial	0.07
3	C2-C3-S4-C5 -111°; C3-S4-C5-C6 174°; C6 on C7 equatorial; C5 on C12 equatorial	0.10

### c1cc(S[C@@H]2C[C@H]3CCCC[C@H]32)c2ccncc2c1

conformer	shape	energy above the lowest (kJ/mol)
1	C2-C3-S4-C5 92°; C3-S4-C5-C6 53°	0.00
2	C2-C3-S4-C5 107°; C3-S4-C5-C6 -75°	2.20
3	C2-C3-S4-C5 -93°; C3-S4-C5-C6 -85°	4.61
4	C2-C3-S4-C5 105°; C3-S4-C5-C6 -68°	6.50
5	C2-C3-S4-C5 79°; C3-S4-C5-C6 163°	7.25

### c1cc(S[C@@H]2CC[C@@H]3CC[C@@H]4CNCN[C@@H]4[C@@H]32)c2nncnc2c1

conformer	shape	energy above the lowest (kJ/mol)
1	C2-C3-S4-C5 118°; C3-S4-C5-C6 -70°	0.00
2	C2-C3-S4-C5 -134°; C3-S4-C5-C6 171°	0.27
3	C2-C3-S4-C5 125°; C3-S4-C5-C6 -57°	0.38
4	C2-C3-S4-C5 -135°; C3-S4-C5-C6 172°	4.26
5	C2-C3-S4-C5 -137°; C3-S4-C5-C6 172°	6.67

### c1cc(S[C@@H]2CC[C@@H]3CC[C@H]4CNCN[C@@H]4[C@@H]32)c2nncnc2c1

conformer	shape	energy above the lowest (kJ/mol)
1	C2-C3-S4-C5 -1°; C3-S4-C5-C6 -73°; C7 on C8 equatorial; C12 on C11 equatorial; N15 on C16 equatorial; C5 on C17 axial; C10 on C11 equatorial; C17 on C16 equatorial	0.00
2	C2-C3-S4-C5 49°; C3-S4-C5-C6 -162°; C7 on C8 equatorial; C12 on C11 equatorial; N15 on C16 equatorial; C5 on C17 axial; C10 on C11 equatorial; C17 on C16 equatorial	1.44
3	C2-C3-S4-C5 -138°; C3-S4-C5-C6 -169°; C7 on C8 equatorial; C12 on C11 equatorial; N15 on C16 equatorial; C5 on C17 axial; C10 on C11 equatorial; C17 on C16 equatorial	9.35
4	C2-C3-S4-C5 131°; C3-S4-C5-C6 -38°; C7 on C8 equatorial; C12 on C11 equatorial; N15 on C16 equatorial; C5 on C17 axial; C10 on C11 equatorial; C17 on C16 equatorial	19.82
5	C2-C3-S4-C5 131°; C3-S4-C5-C6 -49°	29.91

### c1cc(S[C@@H]2CC[C@@H]3CC[C@H]4CNCN[C@@H]4[C@H]32)c2nncnc2c1

conformer	shape	energy above the lowest (kJ/mol)
1	C2-C3-S4-C5 -140°; C3-S4-C5-C6 -168°; C7 on C8 equatorial; C12 on C11 equatorial; N15 on C16 equatorial; C5 on C17 equatorial; C10 on C11 equatorial; C17 on C16 equatorial	0.00
2	C2-C3-S4-C5 -131°; C3-S4-C5-C6 -171°; C7 on C8 equatorial; C12 on C11 equatorial; N15 on C16 equatorial; C5 on C17 equatorial; C10 on C11 equatorial; C17 on C16 equatorial	0.39
3	C2-C3-S4-C5 131°; C3-S4-C5-C6 97°; C7 on C8 equatorial; C12 on C11 equatorial; N15 on C16 equatorial; C5 on C17 equatorial; C10 on C11 equatorial; C17 on C16 equatorial	3.13
4	C2-C3-S4-C5 -52°; C3-S4-C5-C6 85°; C7 on C8 equatorial; C12 on C11 equatorial; N15 on C16 equatorial; C5 on C17 equatorial; C10 on C11 equatorial; C17 on C16 equatorial	5.63